Calculated geometry (gas phase, Å, at the energy minimum)

COC(=O)N(/C=C\Br)Nc1sc(F)nc1C, C8H9BrFN3O2S

Rotational constants (GHz): 0.459, 0.258, 0.179

25
C8H9BrFN3O2S
O -0.837 2.446 1.210
H 0.582 -3.829 -1.544
C 0.118 1.511 1.169
H 0.367 4.070 0.738
C -1.757 0.064 0.579
O 1.296 1.707 1.361
H -3.511 -1.080 0.568
Br -1.960 -2.378 2.054
C 0.947 -1.738 -1.485
N 0.496 -0.795 0.742
C -2.499 -0.987 0.924
H 0.134 3.779 2.472
H -0.715 -2.845 -2.208
C 0.023 -2.903 -1.409
C 1.147 -0.808 -0.509
H -1.220 4.402 1.488
N -0.408 0.270 0.907
S 2.333 0.380 -1.034
H 1.137 -0.787 1.523
H -2.214 0.845 -0.010
C -0.346 3.762 1.498
C 2.427 -0.510 -2.499
N 1.698 -1.553 -2.635
H -0.484 -2.926 -0.449
F 3.246 -0.096 -3.449

Cc1cccc(CN(C)C)c1, C10H15N

Rotational constants (GHz): 2.088, 0.645, 0.555

26
C10H15N
C 0.686 -1.933 -1.933
N -1.220 0.656 1.541
H -3.042 -0.142 0.790
H -2.856 1.622 0.681
H 3.485 0.908 -2.626
H -2.263 1.750 2.977
C 1.551 -0.929 -2.346
H -2.394 -0.007 3.188
C -2.327 0.674 0.600
H 3.124 1.817 -1.156
C -0.467 -0.586 1.428
C 2.681 1.298 -2.004
H 0.526 -2.798 -2.561
H -0.882 0.834 3.594
C -1.717 0.812 2.895
H -1.952 0.572 -0.416
C 1.101 0.285 -0.328
H 2.067 -1.017 -3.293
H -0.656 -2.606 -0.394
H 1.248 1.151 0.305
H -1.119 -1.462 1.586
C 0.022 -1.826 -0.714
C 1.767 0.196 -1.547
C 0.228 -0.717 0.099
H 0.276 -0.590 2.228
H 2.134 2.035 -2.594

CS[C@H](O[C@@H]1CC[C@H](C(C)C)CS1)c1c(CO)noc1C=O, C15H23NO4S2

Rotational constants (GHz): 0.362, 0.164, 0.152

45
C15H23NO4S2
H -2.501 -3.620 -3.014
H 0.189 1.088 1.203
H 3.295 4.282 1.655
H -2.707 -0.564 0.359
H 1.948 -2.919 0.590
C -1.924 -3.028 -2.308
C -1.345 0.786 -1.262
C -3.556 -2.950 2.099
H 1.442 0.526 -0.972
H -1.421 -3.694 -1.611
C -2.040 -1.231 -0.191
H -3.824 -3.703 2.855
H 3.023 3.032 -0.426
N -0.045 -3.609 1.861
H 1.869 4.875 0.802
H 0.626 3.445 -0.677
H -0.520 2.199 -2.609
O -1.327 -3.784 2.346
H -0.052 0.532 -2.931
H 1.865 1.817 -2.075
H 1.693 3.820 2.206
C -0.204 1.268 -2.138
H 3.937 1.849 1.519
C -1.461 -2.236 0.751
S -3.113 -1.974 -1.457
H 1.399 -1.240 0.630
C 2.294 4.013 1.317
H -0.159 2.772 1.595
H -2.265 0.683 -1.841
C 2.940 1.602 1.153
C 1.099 1.483 -1.372
C -2.151 -2.956 1.680
C 0.980 2.504 -0.242
H -1.189 -2.443 -2.853
S -1.729 1.948 0.069
C 1.158 -2.245 0.270
H 2.333 1.339 2.020
C 2.348 2.793 0.403
H 3.033 0.720 0.520
O 1.107 -2.284 -1.137
H 0.466 -1.611 -1.393
O -4.360 -2.162 1.655
C -0.066 2.059 0.776
C -0.117 -2.691 0.925
O -0.969 -0.492 -0.750

C[Si](C)(C)/C=C/c1cccc(C(N)=O)c1, C12H17NOSi

Rotational constants (GHz): 1.013, 0.217, 0.190

32
C12H17NOSi
H -3.188 -1.865 2.041
H -4.686 -0.968 1.798
H -3.302 2.098 0.442
H -3.278 -1.251 -2.195
H 3.532 3.111 -0.823
H 1.475 -1.182 0.492
C -1.134 -0.324 0.101
C 1.693 2.044 -0.533
H 4.952 1.193 -0.209
C -0.388 0.762 -0.159
H -4.678 -1.631 -1.188
O 3.598 -2.241 1.185
C 3.877 1.082 -0.222
H -3.187 -2.554 -1.010
H -0.886 1.698 -0.398
H 5.859 -2.229 0.238
H -4.729 1.371 -0.291
N 5.374 -1.361 0.099
H 5.652 -0.798 -0.682
C -3.638 1.367 -0.295
H -3.310 1.703 -1.279
C -3.598 -0.888 1.778
C 1.081 0.842 -0.167
Si -2.996 -0.343 0.095
C 1.897 -0.237 0.180
C 3.281 -0.128 0.143
C -3.590 -1.557 -1.195
H 1.074 2.891 -0.798
H -0.613 -1.251 0.332
C 3.077 2.167 -0.554
C 4.074 -1.339 0.522
H -3.296 -0.182 2.551

C1CO[C@H]2CCNCC[C@H]2SC1, C9H17NOS

Rotational constants (GHz): 1.460, 0.612, 0.499

29
C9H17NOS
H -2.577 -1.868 1.637
C 0.486 1.284 -0.868
C -1.862 1.503 1.348
H -1.180 -1.129 2.428
H 1.468 -0.357 -3.014
C 0.764 -1.669 -0.761
O -1.200 -1.079 0.368
H 1.681 1.861 -2.562
H 0.570 -1.365 1.367
N 2.102 -0.127 -2.259
H 0.029 -1.588 -1.564
C -2.665 0.278 1.770
C -1.891 -1.020 1.608
H 2.818 -0.978 -0.506
H 0.800 -2.725 -0.487
S -0.127 1.481 1.861
H 1.684 0.590 0.765
H -2.964 0.363 2.817
H 0.294 2.344 -0.690
H 2.601 1.521 -1.111
C 0.628 0.570 0.478
C 0.209 -0.904 0.441
H -2.290 2.408 1.776
H 2.567 -2.085 -1.832
C 2.126 -1.234 -1.313
H -1.879 1.618 0.266
H -0.370 0.887 -1.419
H -3.579 0.245 1.173
C 1.758 1.176 -1.717